**Electron affinities of radicals, computed (isolated molecules, 298.15 K, from a machine-learned potential, ±0.5 kcal/mol)**

radical	anion	electron affinity (kcal/mol)
[C]#CC1CCC(c2ccc(C#N)cc2)C1	[C-]#CC1CCC(c2ccc(C#N)cc2)C1	78.6
[C]#CCC1CCC(C#CC)C1	[C-]#CCC1CCC(C#CC)C1	69.7
[C]#CCC1CCC(C2CC2)C1	[C-]#CCC1CCC(C2CC2)C1	69.9
[C]#CCC1CCC(C=O)C1	[C-]#CCC1CCC(C=O)C1	73.3
C#CCC1CC[C](C=O)C1	C#CCC1CC[C-](C=O)C1	37.2